## Heats of reaction, computed (gas phase, 298.15 K, from a machine-learned potential, ±0.5 kcal/mol)

reaction	type	ΔH (kcal/mol)	Gibbs energy of reaction (kcal/mol)	log10 K
COC(O)CC(C)C[N+](=O)[O-] → CC(CC=O)C[N+](=O)[O-] + CO	reverse of the addition of methanol to the carbonyl group	12.2	-1.4	1.0
CCC=O + CCN(C)C → CC(CC=O)N(C)C + C	reverse of the exchange of groups with methane	-3.6	-1.2	0.9
CC(CC(=O)O)S(C)(=O)=O + O → CC(CC=O)S(C)(=O)=O + OO	reverse of the oxidation of the C(=O)-H group with hydrogen peroxide	88.3	87.0	-63.7
CC(Cl)(CC=O)[N+](=O)[O-] + Cl → CC(CC=O)[N+](=O)[O-] + ClCl	reverse of the chlorination of a saturated carbon	25.1	23.9	-17.5
CN=CCC(C)CN + O → CC(CN)CC=O + CN	reverse of the imine formation with methylamine	3.9	3.0	-2.2
CC(C[SiH3])CC(O)O → CC(C[SiH3])CC=O + O	reverse of the hydration of the carbonyl group	6.6	-4.8	3.5
CC(Cl)CC(O)C#N → CC(Cl)CC=O + C#N	reverse of the addition of hydrogen cyanide to the carbonyl group	14.2	3.3	-2.4
CN=CCC(C)F + O → CC(F)CC=O + CN	reverse of the imine formation with methylamine	4.9	3.9	-2.9
NC(CCl)CC=O + Cl → CC(N)CC=O + ClCl	reverse of the chlorination of a saturated carbon	28.5	28.0	-20.5
CC(O)CC(O)O → CC(O)CC=O + O	reverse of the hydration of the carbonyl group	7.4	-4.0	3.0
CC(S)C(Cl)C=O + Cl → CC(S)CC=O + ClCl	reverse of the chlorination of a saturated carbon	27.6	26.9	-19.8
CC([SiH3])CCO → CC([SiH3])CC=O + [H][H]	reverse of the hydrogenation of the C=O bond	15.9	7.4	-5.4